Conformers of C=CO[C@H](/C=C\OC(F)(F)F)c1cccs1, computed (isolated molecules, atoms numbered as in the SMILES, hydrogens last, machine-learned potential, ±0.4 kJ/mol):

| conformer | shape | energy above the lowest (kJ/mol) |
| --- | --- | --- |
| 1 | C1-C2-O3-C4 -2°; C2-O3-C4-C5 -165°; O3-C4-C5-C6 140°; C5-C6-O7-C8 -176°; C6-O7-C8-F9 59° | 0.00 |
| 2 | C1-C2-O3-C4 1°; C2-O3-C4-C5 -79°; O3-C4-C5-C6 129°; C5-C6-O7-C8 -169°; C6-O7-C8-F9 59° | 1.54 |
| 3 | C1-C2-O3-C4 174°; C2-O3-C4-C5 -172°; O3-C4-C5-C6 140°; C5-C6-O7-C8 -168°; C6-O7-C8-F9 -61° | 5.44 |
| 4 | C1-C2-O3-C4 -176°; C2-O3-C4-C5 -172°; O3-C4-C5-C6 145°; C5-C6-O7-C8 169°; C6-O7-C8-F9 179° | 5.89 |